Calculated enthalpies of homolysis (isolated molecules, 298.15 K, machine-learned potential, ±1.8 kJ/mol):

**Cc1cscc1F**

bond,radicals formed,enthalpy of homolysis (kJ/mol)
C-F,Cc1[c]csc1 + [F] (fluorine atom),527
C-H,Cc1cs[c]c1F + [H] (hydrogen atom),502
C-H,Cc1[c]scc1F + [H] (hydrogen atom),493
C-C,[CH3] (methyl radical) + Fc1[c]csc1,454
C-H,[CH2]c1cscc1F + [H] (hydrogen atom),378

**Cc1cscc1N**

bond,radicals formed,enthalpy of homolysis (kJ/mol)
C-H,Cc1cs[c]c1N + [H] (hydrogen atom),495
C-H,Cc1[c]scc1N + [H] (hydrogen atom),492
C-C,[CH3] (methyl radical) + Nc1[c]csc1,447
C-N,Cc1[c]csc1 + [NH2] (amino radical),437
C-H,[CH2]c1cscc1N + [H] (hydrogen atom),375
N-H,Cc1cscc1[NH] + [H] (hydrogen atom),364

**Cc1cscc1O**

bond,radicals formed,enthalpy of homolysis (kJ/mol)
C-H,Cc1cs[c]c1O + [H] (hydrogen atom),496
C-H,Cc1[c]scc1O + [H] (hydrogen atom),493
C-O,Cc1[c]csc1 + [OH] (hydroxyl radical),466
C-C,[CH3] (methyl radical) + Oc1[c]csc1,449
C-H,[CH2]c1cscc1O + [H] (hydrogen atom),377
O-H,Cc1cscc1[O] + [H] (hydrogen atom),340

**Cc1cscc1[N+](=O)[O-]**

bond,radicals formed,enthalpy of homolysis (kJ/mol)
C-H,Cc1cs[c]c1[N+](=O)[O-] + [H] (hydrogen atom),503
C-H,Cc1[c]scc1[N+](=O)[O-] + [H] (hydrogen atom),495
C-C,[CH3] (methyl radical) + O=[N+]([O-])c1[c]csc1,455
C-H,[CH2]c1cscc1[N+](=O)[O-] + [H] (hydrogen atom),383
C-N,Cc1[c]csc1 + O=[N+][O-],311